Calculated reaction thermochemistry (isolated molecules, 298.15 K, machine-learned potential, ±3 kJ/mol)

reaction	type	ΔH (kJ/mol)	Gibbs energy of reaction (kJ/mol)
CC(=O)C1CC2CCCNC2C1 + methane (C) ⇌ CC1CC2CCCNC2C1 + acetaldehyde (CC=O)	exchange of groups with methane	50	41
CC(=O)C1CC2CCCNC2C1 + hydroxylamine (NO) ⇌ CC(=NO)C1CC2CCCNC2C1 + water (O)	oxime formation	-36	-29